Computed reaction enthalpies from bond strengths (gas phase, 298.15 K, bond dissociation enthalpies in kJ/mol, machine-learned potential, ±2 kJ/mol)

CCCC(=O)CC(F)(F)F + [H][H] -> C + CCC(=O)CC(F)(F)F; broken C-C in CCCC(=O)CC(F)(F)F 375.5, H-H in [H][H] 435.4; formed C-H in C 438.0, C-H in CCC(=O)CC(F)(F)F 426.6; ΔH 810.9 - 864.6 = -53.7 kJ/mol